Electron affinities of radicals, calculated (gas phase, 298.15 K, machine-learned potential, ±0.5 kcal/mol)

radical: anion, electron affinity (kcal/mol)
CO[CH]C(=O)OCSC: CO[CH-]C(=O)OCSC, 38.2
CC(=O)c1cocc1[NH]: CC(=O)c1cocc1[NH-], 38.3
[CH2]C(=O)c1cocc1N: [CH2-]C(=O)c1cocc1N, 49.7